Reaction enthalpies from bond strengths, calculated (gas phase, 298.15 K, bond dissociation enthalpies in kcal/mol, ±0.5 kcal/mol):

NCc1nc(Br)co1 + [H][H] (hydrogen) -> Brc1cocn1 + CN (methylamine); broken C-C in NCc1nc(Br)co1 106.1, H-H in [H][H] (hydrogen) 104.1; formed C-H in Brc1cocn1 119.6, C-H in CN (methylamine) 92.7; ΔH 210.2 - 212.3 = -2.1 kcal/mol